# Calculated conformers (isolated molecules, atoms numbered as in the SMILES, hydrogens last, machine-learned potential, ±0.1 kcal/mol)

## C=CC[C@@H]1CCC=C[C@@H]1C(F)(F)F

| conformer | shape | energy above the lowest (kcal/mol) |
| --- | --- | --- |
| 1 | C1-C2-C3-C4 124°; C2-C3-C4-C5 -56°; C8-C9-C10-F11 67° | 0.00 |
| 2 | C1-C2-C3-C4 -107°; C2-C3-C4-C5 -54°; C8-C9-C10-F11 67° | 0.66 |
| 3 | C1-C2-C3-C4 118°; C2-C3-C4-C5 -68°; C8-C9-C10-F11 165° | 0.84 |
| 4 | C1-C2-C3-C4 -19°; C2-C3-C4-C5 -63°; C8-C9-C10-F11 -173° | 1.90 |
| 5 | C1-C2-C3-C4 -9°; C2-C3-C4-C5 -71°; C8-C9-C10-F11 -72° | 2.00 |

## CC(C)(C)[C@@H]1C[C@@H](C#N)CC[C@@H]1S(C)(=O)=O

| conformer | shape | energy above the lowest (kcal/mol) |
| --- | --- | --- |
| 1 | C1-C2-C5-C6 -72°; C11-C12-S13-C14 43°; C2 on C5 equatorial; C8 on C7 axial; S13 on C12 axial | 0.00 |
| 2 | C1-C2-C5-C6 50°; C11-C12-S13-C14 145°; C2 on C5 equatorial; C8 on C7 axial; S13 on C12 axial | 1.60 |
| 3 | C1-C2-C5-C6 54°; C11-C12-S13-C14 -86°; C2 on C5 equatorial; C8 on C7 axial; S13 on C12 axial | 3.49 |

## CC(C)(C)[C@@H]1C[C@@H](C#N)CC[C@H]1S(C)(=O)=O

| conformer | shape | energy above the lowest (kcal/mol) |
| --- | --- | --- |
| 1 | C1-C2-C5-C6 81°; C11-C12-S13-C14 -161°; C2 on C5 axial; C8 on C7 equatorial; S13 on C12 axial | 0.00 |
| 2 | C1-C2-C5-C6 82°; C11-C12-S13-C14 -60°; C2 on C5 axial; C8 on C7 equatorial; S13 on C12 axial | 0.30 |
| 3 | C1-C2-C5-C6 -160°; C11-C12-S13-C14 76°; C2 on C5 axial; C8 on C7 equatorial; S13 on C12 axial | 2.00 |
| 4 | C1-C2-C5-C6 -165°; C11-C12-S13-C14 -56° | 2.34 |
| 5 | C1-C2-C5-C6 83°; C11-C12-S13-C14 76°; C2 on C5 equatorial; C8 on C7 axial; S13 on C12 equatorial | 2.44 |

## CC(C)(C)[C@@H]1C[C@H](C#N)CC[C@@H]1S(C)(=O)=O

| conformer | shape | energy above the lowest (kcal/mol) |
| --- | --- | --- |
| 1 | C1-C2-C5-C6 173°; C11-C12-S13-C14 42°; C2 on C5 equatorial; C8 on C7 equatorial; S13 on C12 axial | 0.00 |
| 2 | C1-C2-C5-C6 49°; C11-C12-S13-C14 145°; C2 on C5 equatorial; C8 on C7 equatorial; S13 on C12 axial | 1.75 |
| 3 | C1-C2-C5-C6 53°; C11-C12-S13-C14 -86°; C2 on C5 equatorial; C8 on C7 equatorial; S13 on C12 axial | 2.27 |